# Computed enthalpies of homolysis (gas phase, 298.15 K, ±0.5 kcal/mol)

## C=Cc1nc(Cl)cs1

| bond | radicals formed | enthalpy of homolysis (kcal/mol) |
| --- | --- | --- |
| C-C | [CH]=C (vinyl radical) + Clc1cs[c]n1 | 118.0 |
| C-Cl | C=Cc1n[c]cs1 + [Cl] (chlorine atom) | 97.0 |
| C-H | [CH]=Cc1nc(Cl)cs1 + [H] (hydrogen atom) | 111.6 |
| C-H | C=[C]c1nc(Cl)cs1 + [H] (hydrogen atom) | 104.1 |
| C-H | C=Cc1nc(Cl)[c]s1 + [H] (hydrogen atom) | 119.9 |

## C=Cc1nc(N(C)C)cs1

| bond | radicals formed | enthalpy of homolysis (kcal/mol) |
| --- | --- | --- |
| C-C | [CH]=C (vinyl radical) + CN(C)c1cs[c]n1 | 116.9 |
| C-N | C=Cc1n[c]cs1 + C[N]C | 100.1 |
| C-N | C=Cc1nc([N]C)cs1 + [CH3] (methyl radical) | 69.7 |
| C-H | [CH]=Cc1nc(N(C)C)cs1 + [H] (hydrogen atom) | 111.6 |
| C-H | C=[C]c1nc(N(C)C)cs1 + [H] (hydrogen atom) | 103.0 |
| C-H | [CH2]N(C)c1csc(C=C)n1 + [H] (hydrogen atom) | 91.9 |
| C-H | C=Cc1nc(N(C)C)[c]s1 + [H] (hydrogen atom) | 110.2 |

## C=Cc1nc(O)cs1

| bond | radicals formed | enthalpy of homolysis (kcal/mol) |
| --- | --- | --- |
| C-C | [CH]=C (vinyl radical) + Oc1cs[c]n1 | 118.2 |
| C-O | C=Cc1n[c]cs1 + [OH] (hydroxyl radical) | 115.5 |
| C-H | [CH]=Cc1nc(O)cs1 + [H] (hydrogen atom) | 111.7 |
| C-H | C=[C]c1nc(O)cs1 + [H] (hydrogen atom) | 102.4 |
| O-H | C=Cc1nc([O])cs1 + [H] (hydrogen atom) | 83.9 |
| C-H | C=Cc1nc(O)[c]s1 + [H] (hydrogen atom) | 119.9 |

## C=Cc1nc(OC)cs1

| bond | radicals formed | enthalpy of homolysis (kcal/mol) |
| --- | --- | --- |
| C-C | [CH]=C (vinyl radical) + COc1cs[c]n1 | 117.8 |
| C-O | C=Cc1n[c]cs1 + C[O] (methoxy radical) | 105.0 |
| C-O | C=Cc1nc([O])cs1 + [CH3] (methyl radical) | 60.5 |
| C-H | [CH]=Cc1nc(OC)cs1 + [H] (hydrogen atom) | 111.7 |
| C-H | C=[C]c1nc(OC)cs1 + [H] (hydrogen atom) | 101.8 |
| C-H | [CH2]Oc1csc(C=C)n1 + [H] (hydrogen atom) | 98.2 |
| C-H | C=Cc1nc(OC)[c]s1 + [H] (hydrogen atom) | 119.5 |

## C=Cc1nc(S(C)(=O)=O)cs1

| bond | radicals formed | enthalpy of homolysis (kcal/mol) |
| --- | --- | --- |
| C-C | [CH]=C (vinyl radical) + CS(=O)(=O)c1cs[c]n1 | 118.0 |
| C-S | C=Cc1n[c]cs1 + C[S](=O)=O | 82.6 |
| C-S | C=Cc1nc([S](=O)=O)cs1 + [CH3] (methyl radical) | 73.3 |
| C-H | [CH]=Cc1nc(S(C)(=O)=O)cs1 + [H] (hydrogen atom) | 111.3 |
| C-H | C=[C]c1nc(S(C)(=O)=O)cs1 + [H] (hydrogen atom) | 104.8 |
| C-H | [CH2]S(=O)(=O)c1csc(C=C)n1 + [H] (hydrogen atom) | 104.4 |
| C-H | C=Cc1nc(S(C)(=O)=O)[c]s1 + [H] (hydrogen atom) | 120.5 |

## C=Cc1nc([N+](=O)[O-])cs1

| bond | radicals formed | enthalpy of homolysis (kcal/mol) |
| --- | --- | --- |
| C-C | [CH]=C (vinyl radical) + O=[N+]([O-])c1cs[c]n1 | 118.7 |
| C-H | [CH]=Cc1nc([N+](=O)[O-])cs1 + [H] (hydrogen atom) | 111.6 |
| C-H | C=[C]c1nc([N+](=O)[O-])cs1 + [H] (hydrogen atom) | 105.2 |
| C-H | C=Cc1nc([N+](=O)[O-])[c]s1 + [H] (hydrogen atom) | 120.7 |
| C-N | C=Cc1n[c]cs1 + O=[N+][O-] | 71.2 |